One bond to hydrogen stretched or pressed: calculated positions (bohr) and forces (hartree/bohr, ±0.00018); atoms in the order of the SMILES, hydrogens last

molecule                       bond     relaxed length (bohr)  length (bohr)  force on H, away from its neighbour (hartree/bohr)  energy above the relaxed shape (hartree)
N#CCCC(=O)C(=O)Cc1ccc(N)cc1    N14–H25  1.900                  2.472          -0.1084                                             0.0423
COc1ccc([C@@H](Cl)CC(=O)O)cc1  C4–H18   2.038                  1.793          0.1324                                              0.0143
C=CCCN(C)/C=C\CO               C8–H22   2.046                  2.455          -0.0801                                             0.0200

**N#CCCC(=O)C(=O)Cc1ccc(N)cc1**

atom x y z Fx Fy Fz
N1 2.344 -4.473 3.372 0.0000 0.0000 -0.0001
C2 4.000 -3.539 2.295 -0.0001 0.0000 0.0000
C3 6.067 -2.282 0.951 0.0003 -0.0001 0.0001
C4 5.172 0.129 -0.348 -0.0004 -0.0002 0.0005
C5 3.379 -0.435 -2.488 -0.0004 -0.0004 -0.0007
O6 3.106 -2.522 -3.383 0.0002 0.0006 0.0004
C7 1.957 1.827 -3.611 0.0003 -0.0006 -0.0001
O8 3.027 3.844 -3.713 0.0002 0.0006 0.0000
C9 -0.727 1.334 -4.404 -0.0002 0.0001 0.0004
C10 -2.210 0.952 -1.989 0.0001 0.0004 0.0003
C11 -3.205 3.023 -0.696 -0.0004 -0.0010 -0.0006
C12 -4.424 2.719 1.605 -0.0003 0.0016 0.0008
C13 -4.640 0.327 2.700 0.0037 -0.0064 0.0043
N14 -5.927 0.000 4.976 0.0190 -0.0841 0.0450
C15 -3.638 -1.750 1.419 0.0007 0.0008 -0.0025
C16 -2.442 -1.433 -0.892 -0.0008 -0.0008 0.0004
H17 7.550 -1.851 2.310 -0.0001 0.0000 -0.0001
H18 6.826 -3.597 -0.437 -0.0001 0.0000 0.0001
H19 6.771 1.173 -1.124 0.0001 0.0001 -0.0001
H20 4.239 1.403 0.978 0.0001 0.0000 -0.0002
H21 -0.797 -0.360 -5.568 0.0000 -0.0002 -0.0002
H22 -1.406 2.955 -5.468 0.0000 0.0002 -0.0002
H23 -3.027 4.895 -1.500 0.0000 0.0002 0.0001
H24 -5.208 4.345 2.566 0.0002 0.0001 0.0001
H25 -5.245 -2.011 6.242 -0.0257 0.0904 -0.0543
H26 -5.961 1.542 6.086 0.0034 -0.0017 0.0057
H27 -3.765 -3.613 2.248 0.0002 0.0002 0.0006
H28 -1.654 -3.066 -1.838 0.0000 0.0002 0.0000

**COc1ccc([C@@H](Cl)CC(=O)O)cc1**

atom x y z Fx Fy Fz
C1 3.831 -3.255 6.304 -0.0008 -0.0004 -0.0002
O2 3.004 -0.784 5.712 0.0002 0.0002 0.0003
C3 1.428 -0.534 3.705 -0.0015 0.0015 -0.0017
C4 0.619 -2.522 2.190 -0.0377 0.1205 -0.0211
C5 -1.013 -2.031 0.177 -0.0002 0.0025 0.0002
C6 -1.839 0.399 -0.345 0.0001 -0.0006 0.0001
C7 -3.514 0.880 -2.579 -0.0001 0.0004 -0.0003
Cl8 -6.380 2.459 -1.630 0.0000 0.0001 0.0000
C9 -2.255 2.493 -4.598 -0.0002 -0.0004 -0.0006
C10 -0.118 1.081 -5.837 0.0000 -0.0003 0.0003
O11 0.031 -1.180 -6.023 -0.0001 0.0002 0.0000
O12 1.626 2.663 -6.796 0.0000 0.0003 -0.0003
C13 -1.006 2.379 1.196 0.0004 -0.0001 0.0003
C14 0.607 1.925 3.197 0.0002 0.0005 0.0004
H15 2.236 -4.486 6.748 0.0002 0.0002 -0.0002
H16 5.032 -3.070 7.954 0.0000 -0.0002 -0.0001
H17 4.916 -4.072 4.752 0.0000 0.0000 -0.0004
H18 1.151 -4.206 2.499 0.0396 -0.1242 0.0230
H19 -1.619 -3.578 -1.013 0.0000 -0.0003 -0.0001
H20 -4.111 -0.903 -3.399 0.0000 -0.0002 0.0000
H21 -1.559 4.260 -3.811 0.0001 0.0003 0.0002
H22 -3.612 2.966 -6.077 0.0000 0.0000 0.0001
H23 2.875 1.616 -7.618 0.0001 -0.0001 0.0000
H24 -1.656 4.286 0.846 -0.0001 -0.0001 0.0000
H25 1.254 3.439 4.404 -0.0002 0.0002 0.0000

**C=CCCN(C)/C=C\CO**

atom x y z Fx Fy Fz
C1 -3.163 -5.812 -0.350 0.0005 -0.0001 0.0000
C2 -2.242 -3.511 -0.797 -0.0004 0.0000 -0.0001
C3 0.217 -3.036 -2.115 0.0006 0.0000 0.0001
C4 2.230 -1.915 -0.384 -0.0005 0.0001 -0.0005
N5 1.492 0.538 0.650 -0.0005 0.0006 0.0007
C6 3.308 1.377 2.561 0.0000 -0.0004 0.0000
C7 1.250 2.397 -1.299 0.0011 0.0029 -0.0048
C8 -0.455 4.252 -1.242 0.0026 0.0478 -0.0524
C9 -2.449 4.647 0.735 -0.0018 0.0041 -0.0021
O10 -3.096 2.468 2.122 0.0004 -0.0001 -0.0007
H11 -4.940 -6.072 0.619 -0.0002 -0.0001 0.0001
H12 -2.159 -7.495 -0.943 -0.0002 0.0003 -0.0001
H13 -3.298 -1.867 -0.182 0.0001 -0.0001 0.0001
H14 -0.081 -1.756 -3.707 -0.0001 0.0001 -0.0002
H15 0.948 -4.805 -2.885 -0.0001 0.0001 0.0001
H16 2.551 -3.186 1.206 0.0000 0.0000 0.0001
H17 4.024 -1.739 -1.426 0.0000 -0.0001 0.0001
H18 2.684 3.168 3.352 0.0000 0.0003 0.0003
H19 3.391 -0.022 4.067 0.0001 0.0001 -0.0001
H20 5.209 1.624 1.770 -0.0001 -0.0001 0.0000
H21 2.602 2.275 -2.849 -0.0001 -0.0001 0.0003
H22 -0.370 5.919 -3.042 -0.0025 -0.0544 0.0588
H23 -4.164 5.328 -0.188 0.0003 -0.0002 0.0002
H24 -1.828 6.165 2.007 0.0002 -0.0001 -0.0002
H25 -1.647 1.342 2.021 0.0005 -0.0005 0.0003